Conformers, computed (gas phase, atoms numbered as in the SMILES, hydrogens last, machine-learned potential, ±0.4 kJ/mol)

**CC(=O)NC1([C@@H](C(=O)O)C(=O)c2cn[nH]n2)CCCCC1**

conformer,shape,relative energy (kJ/mol)
1,C1-C2-N4-C5 -180°; C2-N4-C5-C6 180°; N4-C5-C6-C7 -62°; C5-C6-C7-O8 69°; C6-C7-O9-H27 179°; N4 on C5 equatorial; C6 on C5 axial; hydrogen bond N4-H···O11 2.20 Å,0.0
2,C1-C2-N4-C5 169°; C2-N4-C5-C6 -56°; N4-C5-C6-C7 177°; C5-C6-C7-O8 2°; C6-C7-O9-H27 -180°; N4 on C5 axial; C6 on C5 equatorial,5.5
3,C1-C2-N4-C5 176°; C2-N4-C5-C6 -83°; N4-C5-C6-C7 55°; C5-C6-C7-O8 -92°; C6-C7-O9-H27 -174°; N4 on C5 axial; C6 on C5 equatorial,12.5
4,C1-C2-N4-C5 -171°; C2-N4-C5-C6 55°; N4-C5-C6-C7 46°; C5-C6-C7-O8 15°; C6-C7-O9-H27 -179°; N4 on C5 axial; C6 on C5 equatorial,17.7
5,C1-C2-N4-C5 -174°; C2-N4-C5-C6 57°; N4-C5-C6-C7 56°; C5-C6-C7-O8 -4°; C6-C7-O9-H27 180°,23.9

**CC(=O)N[C@@]1(C(C)(C)[C@@H](N)C(F)(F)F)CCC[C@@H](C(N)=O)[C@H]1C**

conformer,shape,relative energy (kJ/mol)
1,C1-C2-N4-C5 173°; C2-N4-C5-C6 -93°; N4-C5-C6-C7 154°; C5-C6-C9-N10 62°; C6-C9-N10-H35 75°; N4 on C5 equatorial; C6 on C5 axial; C19 on C18 equatorial; C23 on C22 axial; hydrogen bond N4-H···N10 2.26 Å,0.0
2,C1-C2-N4-C5 -176°; C2-N4-C5-C6 -93°; N4-C5-C6-C7 -51°; C5-C6-C9-N10 84°; C6-C9-N10-H35 177°; hydrogen bond N20-H···N10 2.20 Å,3.9
3,C1-C2-N4-C5 177°; C2-N4-C5-C6 76°; N4-C5-C6-C7 -58°; C5-C6-C9-N10 83°; C6-C9-N10-H35 175°; hydrogen bond N20-H···N10 2.18 Å,9.4
4,C1-C2-N4-C5 -173°; C2-N4-C5-C6 -95°; N4-C5-C6-C7 73°; C5-C6-C9-N10 81°; C6-C9-N10-H35 179°; N4 on C5 equatorial; C6 on C5 axial; C19 on C18 equatorial; C23 on C22 axial,10.5
5,C1-C2-N4-C5 -175°; C2-N4-C5-C6 78°; N4-C5-C6-C7 68°; C5-C6-C9-N10 87°; C6-C9-N10-H35 78°; N4 on C5 equatorial; C6 on C5 axial; C19 on C18 equatorial; C23 on C22 axial,13.4

**CC(=O)N[C@@]1(C(C)(C)[C@@H](N)C(F)(F)F)CCC[C@H](C(N)=O)[C@H]1C**

conformer,shape,relative energy (kJ/mol)
1,C1-C2-N4-C5 176°; C2-N4-C5-C6 -88°; N4-C5-C6-C7 -40°; C5-C6-C9-N10 87°; C6-C9-N10-H35 72°; N4 on C5 axial; C6 on C5 equatorial; C19 on C18 equatorial; C23 on C22 equatorial,0.0
2,C1-C2-N4-C5 -175°; C2-N4-C5-C6 -176°; N4-C5-C6-C7 -179°; C5-C6-C9-N10 104°; C6-C9-N10-H35 71°,11.9
3,C1-C2-N4-C5 177°; C2-N4-C5-C6 -87°; N4-C5-C6-C7 -73°; C5-C6-C9-N10 139°; C6-C9-N10-H35 -68°,21.0
4,C1-C2-N4-C5 -173°; C2-N4-C5-C6 -74°; N4-C5-C6-C7 -21°; C5-C6-C9-N10 163°; C6-C9-N10-H35 -70°; N4 on C5 axial; C6 on C5 equatorial; C19 on C18 equatorial; C23 on C22 equatorial,21.4
5,C1-C2-N4-C5 -177°; C2-N4-C5-C6 -85°; N4-C5-C6-C7 -32°; C5-C6-C9-N10 -47°; C6-C9-N10-H35 -175°; N4 on C5 axial; C6 on C5 equatorial; C19 on C18 equatorial; C23 on C22 equatorial,23.5

**CC(=O)N[C@@]1(C(C)(C)C)OCC[C@@H]2C[C@@H]3OCCC[C@@H]3CCC[C@H]21**

conformer,shape,relative energy (kJ/mol)
1,C1-C2-N4-C5 178°; C2-N4-C5-C6 117°; N4-C5-C6-C7 57°; N4 on C5 axial; C6 on C5 equatorial; C14 on C13 equatorial; C23 on C24 equatorial; C14 on C15 equatorial; C21 on C20 axial,0.0
2,C1-C2-N4-C5 -176°; C2-N4-C5-C6 116°; N4-C5-C6-C7 -62°; N4 on C5 axial; C6 on C5 equatorial; C14 on C13 equatorial; C23 on C24 equatorial; C14 on C15 equatorial; C21 on C20 axial,0.1
3,C1-C2-N4-C5 -175°; C2-N4-C5-C6 -86°; N4-C5-C6-C7 69°; N4 on C5 axial; C6 on C5 equatorial; C14 on C13 equatorial; C23 on C24 equatorial; C14 on C15 equatorial; C21 on C20 axial,4.0
4,C1-C2-N4-C5 -168°; C2-N4-C5-C6 44°; N4-C5-C6-C7 39°; N4 on C5 axial; C6 on C5 equatorial; C14 on C13 equatorial; C23 on C24 equatorial; C14 on C15 equatorial; C21 on C20 axial,12.2
5,C1-C2-N4-C5 172°; C2-N4-C5-C6 -162°; N4-C5-C6-C7 -64°,18.6

**CC(=O)N[C@@]1(C(C)(C)C)OCC[C@@H]2C[C@H]3OCCC[C@@H]3CCC[C@H]21**

conformer,shape,relative energy (kJ/mol)
1,C1-C2-N4-C5 -179°; C2-N4-C5-C6 117°; N4-C5-C6-C7 176°; N4 on C5 axial; C6 on C5 equatorial; C14 on C13 equatorial; C23 on C24 equatorial; C14 on C15 equatorial; C21 on C20 equatorial,0.0
2,C1-C2-N4-C5 -176°; C2-N4-C5-C6 -67°; N4-C5-C6-C7 -25°; N4 on C5 axial; C6 on C5 equatorial; C14 on C13 equatorial; C23 on C24 equatorial; C14 on C15 equatorial; C21 on C20 equatorial,1.1
3,C1-C2-N4-C5 173°; C2-N4-C5-C6 -163°; N4-C5-C6-C7 54°,16.5
4,C1-C2-N4-C5 174°; C2-N4-C5-C6 -166°; N4-C5-C6-C7 54°,17.4
5,C1-C2-N4-C5 -172°; C2-N4-C5-C6 46°; N4-C5-C6-C7 38°,23.3

**CC(=O)N[C@@]1(C(C)=O)CC[C@@H](S(C)(=O)=O)S1**

conformer,shape,relative energy (kJ/mol)
1,C1-C2-N4-C5 -179°; C2-N4-C5-C6 -54°; N4-C5-C6-C7 133°; C10-C11-S12-C13 179°; hydrogen bond N4-H···O15 2.10 Å,0.0
2,C1-C2-N4-C5 -171°; C2-N4-C5-C6 -58°; N4-C5-C6-C7 -37°; C10-C11-S12-C13 -61°; hydrogen bond N4-H···O15 2.10 Å,0.3
3,C1-C2-N4-C5 166°; C2-N4-C5-C6 61°; N4-C5-C6-C7 34°; C10-C11-S12-C13 -180°; hydrogen bond N4-H···O15 2.25 Å,1.5
4,C1-C2-N4-C5 -175°; C2-N4-C5-C6 178°; N4-C5-C6-C7 175°; C10-C11-S12-C13 61°; hydrogen bond N4-H···O8 2.02 Å,3.0
5,C1-C2-N4-C5 -168°; C2-N4-C5-C6 -57°; N4-C5-C6-C7 -39°; C10-C11-S12-C13 -58°,3.8